**Bonds broken and formed (computed, isolated molecules, 298.15 K, bond dissociation enthalpies in kJ/mol, ±2 kJ/mol)**

C#CCOC(=O)CC#N + hydrogen fluoride, F → C#CCOC(=O)CF + hydrogen cyanide, C#N; broken C-C in C#CCOC(=O)CC#N 470.4, F-H in hydrogen fluoride, F 570.3; formed C-F in C#CCOC(=O)CF 435.1, C-H in hydrogen cyanide, C#N 528.3; ΔH 1040.7 - 963.4 = 77.3 kJ/mol